Conformers of CCOc1noc(/C=N/[C@@]23CCCC[C@H]2[C@H](NC(C)=O)C3)n1, computed (gas phase, atoms numbered as in the SMILES, hydrogens last, ±0.4 kJ/mol)

conformer: shape | energy above the lowest (kJ/mol)
1: C1-C2-O3-C4 179°; C2-O3-C4-N5 -1°; O6-C7-C8-N9 0°; C8-N9-C10-C11 75°; C15-C16-N17-C18 148°; N9 on C10 axial; C21 on C10 equatorial; C16 on C15 equatorial | 0.00
2: C1-C2-O3-C4 -80°; C2-O3-C4-N5 -2°; O6-C7-C8-N9 -1°; C8-N9-C10-C11 81°; C15-C16-N17-C18 154°; N9 on C10 axial; C21 on C10 equatorial; C16 on C15 equatorial | 1.74
3: C1-C2-O3-C4 80°; C2-O3-C4-N5 1°; O6-C7-C8-N9 1°; C8-N9-C10-C11 88°; C15-C16-N17-C18 153°; N9 on C10 axial; C21 on C10 equatorial; C16 on C15 equatorial | 1.96
4: C1-C2-O3-C4 -80°; C2-O3-C4-N5 -2°; O6-C7-C8-N9 0°; C8-N9-C10-C11 70°; C15-C16-N17-C18 89°; N9 on C10 axial; C21 on C10 equatorial; C16 on C15 equatorial | 4.49
5: C1-C2-O3-C4 80°; C2-O3-C4-N5 1°; O6-C7-C8-N9 -1°; C8-N9-C10-C11 66°; C15-C16-N17-C18 89°; N9 on C10 axial; C21 on C10 equatorial; C16 on C15 equatorial | 7.38